Isomers, calculated (gas phase, 298.15 K, machine-learned potential, ±0.016 eV):

C9H16BNO7S2:

| isomer | ΔH relative to the lowest isomer listed (eV) |
| --- | --- |
| CS(=O)(=O)[C@@H]1S[C@@H]2OC[C@@H](C(=O)CB(O)O)[C@@H]2[C@H]1NO | 0.000 |
| CS(=O)(=O)[C@@H]1S[C@@H]2OC[C@H](C(=O)CB(O)O)[C@@H]2[C@H]1NO | 0.038 |
| CS(=O)(=O)[C@@H]1S[C@@H]2OC[C@@H](C(=O)CB(O)O)[C@@H]2[C@@H]1NO | 0.329 |

C4H6BrF3OS:

| isomer | ΔH relative to the lowest isomer listed (eV) |
| --- | --- |
| FC(F)(F)OCC[C@@H](S)Br | 0.000 |
| CS[C@@H](Br)COC(F)(F)F | 0.139 |
| C[S@@](=O)[C@@H](Br)CC(F)(F)F | 0.615 |
| C[S@@](=O)C[C@H](Br)C(F)(F)F | 0.689 |